Electron affinities of radicals (computed, gas phase, 298.15 K, from a machine-learned potential, ±2 kJ/mol):

{"radical": "[O]CN=CC=CB(O)O", "anion": "[O-]CN=CC=CB(O)O", "electron_affinity_kj_per_mol": 255}
{"radical": "[O]B(O)C=CC=NCO", "anion": "[O-]B(O)C=CC=NCO", "electron_affinity_kj_per_mol": 346}